# Calculated vibrations (gas phase, harmonic)

## C[Si](C)(C)[C@H]1CN[C@@H]2CCS[C@@]21/C=N/O, C10H20N2OSSi

Frequencies (harmonic, cm-1): 43, 60, 71, 89, 125, 144, 157, 164, 174, 185, 194, 199, 208, 220, 227, 232, 274, 315, 341, 380, 393, 407, 428, 500, 583, 615, 659, 679, 682, 698, 702, 705, 722, 736, 770, 779, 804, 853, 862, 863, 875, 878, 944, 957, 965, 971, 990, 1009, 1032, 1061, 1114, 1137, 1152, 1168, 1200, 1211, 1252, 1269, 1285, 1289, 1290, 1297, 1299, 1325, 1349, 1359, 1383, 1436, 1457, 1460, 1462, 1465, 1472, 1475, 1477, 1482, 1491, 1518, 1690, 3022, 3023, 3024, 3026, 3039, 3050, 3072, 3086, 3095, 3100, 3101, 3106, 3107, 3112, 3115, 3117, 3119, 3134, 3567, 3841
Zero-point energy: 772 kJ/mol
Entropy at 298.15 K (vibrations below 60 cm^-1 counted as 60): 561.6 J/(mol K)
Rotational constants (GHz): 0.648, 0.430, 0.335

## C#CCCC(=S)OCC(=C)C, C9H12OS

Frequencies (harmonic, cm-1): 23, 41, 49, 70, 108, 160, 179, 198, 228, 259, 330, 367, 399, 415, 518, 525, 535, 597, 648, 655, 713, 771, 836, 859, 926, 932, 974, 989, 1005, 1038, 1058, 1064, 1083, 1190, 1230, 1246, 1256, 1297, 1330, 1367, 1394, 1400, 1420, 1457, 1473, 1482, 1485, 1496, 1503, 1713, 2178, 3036, 3049, 3050, 3063, 3100, 3105, 3112, 3134, 3140, 3146, 3236, 3463
Zero-point energy: 491 kJ/mol
Entropy at 298.15 K (vibrations below 60 cm^-1 counted as 60): 473.1 J/(mol K)
Rotational constants (GHz): 1.091, 0.693, 0.509

## Cc1ccc([C@H]2NC(=O)[C@@H]2C=O)cc1, C11H11NO2

Frequencies (harmonic, cm-1): 6, 30, 38, 62, 84, 156, 186, 204, 227, 308, 352, 369, 403, 415, 485, 542, 551, 634, 648, 673, 728, 741, 800, 826, 850, 858, 882, 958, 976, 990, 998, 1012, 1036, 1041, 1066, 1086, 1132, 1150, 1176, 1201, 1238, 1246, 1262, 1300, 1326, 1339, 1387, 1401, 1416, 1419, 1451, 1496, 1503, 1557, 1626, 1667, 1768, 1856, 2966, 3040, 3092, 3099, 3107, 3129, 3170, 3171, 3186, 3189, 3622
Zero-point energy: 520 kJ/mol
Entropy at 298.15 K (vibrations below 60 cm^-1 counted as 60): 481.2 J/(mol K)
Rotational constants (GHz): 1.519, 0.373, 0.321

## O=S(=O)(c1ccncc1)C1CCCC1, C10H13NO2S

Frequencies (harmonic, cm-1): 38, 42, 52, 74, 177, 183, 232, 252, 286, 304, 342, 379, 418, 477, 530, 558, 599, 626, 671, 706, 741, 759, 832, 844, 885, 894, 924, 930, 935, 952, 988, 1004, 1007, 1036, 1054, 1088, 1096, 1097, 1127, 1152, 1189, 1201, 1236, 1240, 1252, 1265, 1290, 1303, 1328, 1346, 1352, 1356, 1362, 1379, 1434, 1489, 1496, 1498, 1515, 1518, 1609, 1624, 3043, 3058, 3060, 3066, 3087, 3110, 3114, 3121, 3126, 3182, 3184, 3211, 3217
Zero-point energy: 581 kJ/mol
Entropy at 298.15 K (vibrations below 60 cm^-1 counted as 60): 467.0 J/(mol K)
Rotational constants (GHz): 1.236, 0.425, 0.382

## CC(=O)N(CCO)c1conn1, C6H9N3O3

Frequencies (harmonic, cm-1): 52, 74, 92, 130, 147, 201, 210, 241, 261, 348, 376, 389, 439, 504, 599, 608, 626, 640, 712, 762, 816, 849, 910, 963, 985, 1024, 1053, 1065, 1105, 1111, 1127, 1188, 1228, 1271, 1306, 1317, 1332, 1384, 1405, 1413, 1455, 1470, 1481, 1497, 1508, 1526, 1639, 1737, 3025, 3057, 3082, 3099, 3139, 3160, 3178, 3346, 3864
Zero-point energy: 428 kJ/mol
Entropy at 298.15 K (vibrations below 60 cm^-1 counted as 60): 442.6 J/(mol K)
Rotational constants (GHz): 1.424, 0.760, 0.552